Computed positions (nm), relaxed positions (nm), forces (kJ/mol/nm, ±9) and work on the way back, half of force times distance (kJ/mol), distorted molecules. Atoms in the order of the SMILES, hydrogens last

O=C(CCCl)OCCCO:

21
positions, relaxed positions, forces, work
O 0.1806 -0.1340 -0.0586 0.1824 -0.1351 -0.0620 1036 -1914 -1544 4.6
C 0.1448 -0.0509 0.0162 0.1434 -0.0501 0.0137 -1478 1381 1006 0.3
C 0.2204 0.0722 0.0488 0.2219 0.0743 0.0475 1088 972 -133 1.9
C 0.2404 0.1581 -0.0789 0.2425 0.1567 -0.0780 1223 -650 942 2.2
Cl 0.0890 0.2111 -0.1425 0.0859 0.2144 -0.1432 -1093 454 -507 2.6
O 0.0230 -0.0487 0.0729 0.0242 -0.0509 0.0740 -409 -763 -85 0.5
C -0.0662 -0.1588 0.0301 -0.0658 -0.1562 0.0332 37 676 1551 3.3
C -0.2058 -0.1153 0.0717 -0.2054 -0.1124 0.0706 -83 682 -611 1.3
C -0.2422 0.0247 0.0143 -0.2415 0.0234 0.0120 416 -1888 -984 2.5
O -0.2238 0.0292 -0.1266 -0.2222 0.0279 -0.1285 -1687 -584 104 -1.1
H 0.1691 0.1304 0.1251 0.1710 0.1322 0.1240 76 -30 -6 0.0
H 0.3212 0.0436 0.0839 0.3198 0.0436 0.0843 -416 110 -51 0.3
H 0.2914 0.0996 -0.1552 0.2887 0.0974 -0.1563 -109 -42 37 0.2
H 0.3021 0.2461 -0.0573 0.3018 0.2453 -0.0581 -270 -227 50 0.1
H -0.0350 -0.2509 0.0804 -0.0366 -0.2486 0.0829 6 199 -90 0.1
H -0.0557 -0.1712 -0.0747 -0.0562 -0.1702 -0.0741 11 -52 -897 -0.3
H -0.2789 -0.1885 0.0346 -0.2748 -0.1879 0.0333 221 130 143 0.4
H -0.2144 -0.1072 0.1798 -0.2159 -0.1084 0.1792 58 -236 137 0.1
H -0.1835 0.0998 0.0578 -0.1836 0.1017 0.0610 661 979 866 2.3
H -0.3457 0.0414 0.0307 -0.3470 0.0436 0.0300 -838 303 268 0.8
H -0.1375 0.0574 -0.1465 -0.1328 0.0588 -0.1454 1550 500 -198 3.9

Sum of the work: 26.1 kJ/mol. Energy above the relaxed shape: 25.7 kJ/mol

C#C[C@H]1CC[C@H](C(=O)O)CC1:

23
positions, relaxed positions, forces, work
C 0.2800 0.2851 -0.1120 0.2690 0.2953 -0.1068 -6298 -3532 3296 25.2
C 0.1762 0.2278 -0.0570 0.1830 0.2255 -0.0591 6481 3830 -3727 21.5
C 0.0761 0.1426 -0.0034 0.0795 0.1381 -0.0043 132 -887 -127 2.3
C -0.0480 0.1244 -0.1023 -0.0295 0.1093 -0.1081 9014 -13388 3870 173.2
C -0.1305 0.0181 -0.0530 -0.1371 0.0180 -0.0508 -2272 268 4336 12.3
C -0.0549 -0.1107 0.0071 -0.0767 -0.1122 -0.0002 -12511 -1800 -10576 176.3
C -0.1839 -0.2015 0.0619 -0.1819 -0.2020 0.0590 1110 66 510 0.4
O -0.2967 -0.1718 0.0933 -0.2937 -0.1697 0.0897 966 127 -778 3.0
O -0.1321 -0.3250 0.0874 -0.1356 -0.3277 0.0775 -231 -38 -468 2.8
C 0.0211 -0.0861 0.1032 0.0324 -0.0846 0.1042 12450 949 10874 76.5
C 0.1497 0.0113 0.0458 0.1399 0.0070 0.0472 -6237 1527 3792 29.9
H 0.3566 0.3528 -0.1297 0.3447 0.3572 -0.1481 831 665 -381 0.0
H 0.0453 0.1907 0.0854 0.0329 0.1896 0.0805 -855 581 1124 2.2
H 0.0207 0.0581 -0.2049 0.0173 0.0624 -0.1951 -1520 1652 2302 17.4
H -0.0626 0.1960 -0.1500 -0.0733 0.2031 -0.1422 -3558 11213 -6493 33.5
H -0.2095 -0.0141 -0.1130 -0.2132 -0.0028 -0.1261 -934 -491 -1396 8.1
H -0.1924 0.0666 0.0374 -0.1881 0.0676 0.0320 1127 -1163 -1265 5.3
H -0.0234 -0.1678 -0.0841 -0.0307 -0.1666 -0.0831 440 369 989 -0.9
H -0.2040 -0.3848 0.1127 -0.2077 -0.3773 0.1181 2 271 134 1.4
H 0.0760 -0.1904 0.1375 0.0765 -0.1785 0.1376 -1037 2364 -477 13.8
H -0.0173 -0.0434 0.2014 -0.0137 -0.0374 0.1914 84 -270 -1453 6.6
H 0.2269 0.0187 0.1168 0.2155 0.0284 0.1228 651 688 897 2.3
H 0.1786 -0.0367 -0.0320 0.1907 -0.0428 -0.0359 2165 -3002 -4983 32.0

Sum of the work: 645.1 kJ/mol. Energy above the relaxed shape: 656.1 kJ/mol

C=C[C@@H](N/C=C/N)c1ccc([N+](=O)[O-])cc1:

29
positions, relaxed positions, forces, work
C 0.0002 -0.2455 0.2830 0.0002 -0.2455 0.2830 -38 33 -21 0.0
C -0.0680 -0.1792 0.1898 -0.0680 -0.1792 0.1898 2 26 36 0.0
C -0.0093 -0.1372 0.0579 -0.0093 -0.1372 0.0579 87 -346 133 0.0
N -0.0858 -0.1984 -0.0491 -0.0858 -0.1984 -0.0491 -1842 -3969 1005 0.0
C -0.0281 -0.1997 -0.1779 -0.0281 -0.1997 -0.1779 -73 -289 162 0.0
C 0.0818 -0.1335 -0.2162 0.0818 -0.1335 -0.2162 91 0 39 0.0
N 0.1383 -0.1417 -0.3452 0.1383 -0.1417 -0.3452 -75 0 9 0.0
C -0.0116 0.0143 0.0483 -0.0116 0.0143 0.0483 -42 3 -43 0.0
C -0.1150 0.0812 -0.0168 -0.1150 0.0812 -0.0168 -3 34 2 0.0
C -0.1177 0.2200 -0.0202 -0.1177 0.2200 -0.0202 -24 0 -13 0.0
C -0.0157 0.2901 0.0421 -0.0157 0.2901 0.0421 -39 16 -20 0.0
N -0.0179 0.4368 0.0384 -0.0179 0.4368 0.0384 51 -11 40 0.0
O 0.0732 0.4963 0.0941 0.0732 0.4963 0.0941 -19 -16 -16 0.0
O -0.1107 0.4907 -0.0200 -0.1107 0.4907 -0.0200 -31 20 -23 0.0
C 0.0884 0.2264 0.1076 0.0884 0.2264 0.1076 46 -5 28 0.0
C 0.0896 0.0878 0.1102 0.0896 0.0878 0.1102 -10 -44 -8 0.0
H 0.1034 -0.2736 0.2674 0.1034 -0.2736 0.2674 40 -9 -1 0.0
H -0.0454 -0.2729 0.3769 -0.0454 -0.2729 0.3769 -6 -13 4 0.0
H -0.1715 -0.1511 0.2062 -0.1715 -0.1511 0.2062 19 -7 -17 0.0
H 0.0958 -0.1695 0.0551 0.0958 -0.1695 0.0551 6 14 17 0.0
H -0.1267 -0.3182 -0.0142 -0.1172 -0.2905 -0.0223 1831 4534 -1293 76.7
H -0.0838 -0.2584 -0.2498 -0.0838 -0.2584 -0.2498 -13 11 -9 0.0
H 0.1382 -0.0725 -0.1471 0.1382 -0.0725 -0.1471 18 -13 5 0.0
H 0.0769 -0.1865 -0.4117 0.0769 -0.1865 -0.4117 15 1 11 0.0
H 0.1655 -0.0515 -0.3810 0.1655 -0.0515 -0.3810 11 32 -18 0.0
H -0.1922 0.0234 -0.0654 -0.1922 0.0234 -0.0654 -3 1 -1 0.0
H -0.1967 0.2739 -0.0702 -0.1967 0.2739 -0.0702 11 -6 1 0.0
H 0.1658 0.2850 0.1548 0.1658 0.2850 0.1548 -4 -3 -5 0.0
H 0.1697 0.0359 0.1612 0.1697 0.0359 0.1612 -4 5 -4 0.0

Sum of the work: 76.7 kJ/mol. Energy above the relaxed shape: 106.5 kJ/mol

CN(C)CO/C=C\N:

20
positions, relaxed positions, forces, work
C 0.2193 -0.0444 0.0531 0.2164 -0.0476 0.0508 -2526 -1722 -128 6.6
N 0.1471 0.0801 0.0763 0.1459 0.0773 0.0736 191 -746 -518 1.6
C 0.1698 0.1711 -0.0356 0.1699 0.1729 -0.0333 917 1497 1217 2.8
C 0.0098 0.0572 0.1037 0.0087 0.0593 0.1025 -270 525 5 0.7
O -0.0660 0.0075 -0.0135 -0.0618 0.0037 -0.0098 2132 48 450 5.2
C -0.1966 -0.0024 0.0081 -0.1973 -0.0032 0.0097 -2021 -790 70 1.1
C -0.2715 -0.0988 -0.0507 -0.2698 -0.0941 -0.0559 2304 -6 -1449 5.7
N -0.2124 -0.1880 -0.1526 -0.2160 -0.1831 -0.1494 -2699 919 1403 9.4
H 0.3236 -0.0329 0.0474 0.3234 -0.0278 0.0454 1217 447 -204 1.2
H 0.1781 -0.0954 -0.0412 0.1857 -0.0972 -0.0420 797 507 1039 2.2
H 0.1975 -0.1139 0.1384 0.1981 -0.1153 0.1341 220 534 -675 1.1
H 0.2821 0.1913 -0.0380 0.2763 0.1959 -0.0373 -1479 -61 -128 4.1
H 0.1141 0.2663 -0.0127 0.1155 0.2649 -0.0125 672 -764 -371 1.0
H 0.1372 0.1341 -0.1313 0.1384 0.1354 -0.1313 -157 -328 -415 -0.3
H -0.0012 -0.0128 0.1897 -0.0023 -0.0083 0.1875 -15 333 -706 1.5
H -0.0309 0.1562 0.1287 -0.0364 0.1560 0.1266 -320 -337 43 0.9
H -0.2410 0.0719 0.0725 -0.2422 0.0707 0.0748 -160 68 126 0.2
H -0.3774 -0.0999 -0.0476 -0.3771 -0.0950 -0.0442 -650 54 267 0.5
H -0.2644 -0.2759 -0.1463 -0.2594 -0.2739 -0.1484 842 245 -204 2.6
H -0.1151 -0.1952 -0.1381 -0.1157 -0.1907 -0.1412 1007 -424 180 -1.5

Sum of the work: 46.5 kJ/mol. Energy above the relaxed shape: 47.6 kJ/mol

C#CC[C@@H](C#N)C(C)C:

20
positions, relaxed positions, forces, work
C 0.0309 -0.3365 0.0003 0.0339 -0.3333 0.0003 2628 7826 -3621 16.5
C 0.0675 -0.2236 -0.0483 0.0668 -0.2284 -0.0490 -1838 -5513 1970 13.2
C 0.1012 -0.1025 -0.1204 0.1067 -0.0999 -0.1056 7200 -295 8837 84.8
C 0.1021 0.0249 -0.0088 0.0915 0.0146 -0.0036 -5833 -9519 2274 85.9
C 0.1475 0.1311 -0.0577 0.1395 0.1390 -0.0649 4759 16137 -7871 73.0
N 0.1732 0.2430 -0.1103 0.1754 0.2369 -0.1150 -1340 -6995 3284 12.1
C -0.0472 0.0374 0.0416 -0.0517 0.0321 0.0502 -253 -700 3871 19.1
C -0.1551 0.0675 -0.0566 -0.1514 0.0656 -0.0599 4796 -860 -3513 15.5
C -0.0532 0.1356 0.1679 -0.0542 0.1375 0.1601 1269 1738 -3561 14.9
H -0.0014 -0.4161 0.0506 0.0055 -0.4264 0.0425 -936 -2579 1528 3.9
H 0.0436 -0.0869 -0.1902 0.0470 -0.0784 -0.1943 -5454 1889 -6943 13.0
H 0.2086 -0.1040 -0.1465 0.2106 -0.1052 -0.1382 -636 -242 -475 -2.5
H 0.1590 -0.0015 0.0767 0.1572 -0.0068 0.0810 568 -872 775 3.5
H -0.0736 -0.0619 0.0891 -0.0784 -0.0645 0.0937 629 674 -673 -3.9
H -0.1438 -0.0090 -0.1409 -0.1585 -0.0136 -0.1342 -1105 771 1175 10.3
H -0.2438 0.0830 -0.0138 -0.2505 0.0794 -0.0171 -3458 -65 1411 9.4
H -0.1258 0.1587 -0.1054 -0.1235 0.1582 -0.1105 -108 753 -342 0.6
H 0.0129 0.1106 0.2446 0.0154 0.1130 0.2403 1422 -613 926 -0.9
H -0.0241 0.2414 0.1299 -0.0274 0.2355 0.1207 -498 -1507 724 1.9
H -0.1456 0.1424 0.2157 -0.1540 0.1448 0.2033 -1813 -34 225 6.2

Sum of the work: 376.3 kJ/mol. Energy above the relaxed shape: 353.8 kJ/mol